Calculated tautomeric equilibria (isolated molecules, 298.15 K, ±1.5 kJ/mol):

tautomer A: tautomer B | ΔH (A to B) (kJ/mol) | ΔG (A to B) (kJ/mol) | B at equilibrium (%)
- C=C(O)CCC(=C)O: CC(=O)CC=C(C)O | -67 | -68 | >99
- C=C(O)CCC(C)=O: CC(=O)CC=C(C)O | -10 | -9 | 98
- CC(=O)CCC(C)=O: CC(=O)CC=C(C)O | 39 | 42 | <1
- CC(O)=CC=C(C)O: CC(=O)CC=C(C)O | -43 | -43 | >99